Tautomers (calculated, gas phase, 298.15 K, machine-learned potential, ±0.5 kcal/mol):

tautomer A,tautomer B,ΔH (A to B) (kcal/mol),ΔG (A to B) (kcal/mol)
COC(O)=CC(=CO)CN,COC(=O)CC(C=O)CN,-24.0,-24.7
COC(=O)CC(=CO)CN,COC(=O)CC(C=O)CN,-5.4,-5.8
COC(O)=CC(C=O)CN,COC(=O)CC(C=O)CN,-23.1,-23.2
COC(O)=CC(CN)B(O)O,COC(=O)CC(CN)B(O)O,-28.1,-28.0
COC(O)=CC(CN)SC,COC(=O)CC(CN)SC,-21.3,-21.8